# Geometry (calculated, gas phase, Å, at the energy minimum)

45
C18H21FN4O
C -0.960 -2.463 0.315
C -0.162 -2.039 1.528
N 0.802 -5.044 0.821
H -2.962 2.894 -1.926
H 2.207 -2.874 0.429
N -1.508 0.836 -1.130
H 1.578 -1.804 -0.809
H 2.698 5.729 0.973
H -2.568 -1.087 -2.368
C 2.710 4.291 -0.627
C -0.657 -4.928 0.899
H 2.955 -1.258 0.173
H 0.197 -2.922 2.054
H 1.388 3.741 1.747
H 1.120 -5.802 1.412
H 2.021 3.826 -1.332
H 1.072 -5.283 -0.126
C -1.493 -1.489 -0.546
H 3.203 3.495 -0.068
C 1.073 -1.222 1.169
H -0.920 -4.715 1.936
H 1.488 6.030 -0.263
O 1.257 -0.127 1.661
C -0.277 2.598 0.072
F -2.979 -3.553 -3.106
C -1.844 -4.173 -1.152
H 0.444 1.906 0.490
C -1.353 -0.058 -0.231
N -2.023 4.449 -0.982
C -2.172 -1.849 -1.713
H -1.180 -5.848 0.623
C -2.149 3.161 -1.265
H -2.015 -5.211 -1.401
C -1.305 2.172 -0.747
H 0.487 5.256 1.863
H -0.759 -1.444 2.218
H -1.120 0.215 0.799
C -1.157 -3.820 0.006
N -1.035 4.858 -0.185
H 3.470 4.816 -1.205
C -2.327 -3.185 -1.994
C 0.923 4.541 1.166
C -0.182 3.968 0.327
C 1.980 5.243 0.310
C 2.032 -1.828 0.184

Structure: CCCc1cc(/N=C/c2cc(F)cc(CN)c2CC(C)=O)cnn1